# Electron affinities of radicals (computed, gas phase, 298.15 K, from a machine-learned potential, ±0.02 eV)

radical: anion | electron affinity (eV)
[NH]C1C=CC=CC=C1: [NH-]C1C=CC=CC=C1 | 1.442
[NH]c1ccc(C2C=CC=CC=C2)cc1: [NH-]c1ccc(C2C=CC=CC=C2)cc1 | 1.781
[O]C(=O)CC1C=CC=CC=C1: O=C([O-])CC1C=CC=CC=C1 | 3.521
O=C(O)[CH]C1C=CC=CC=C1: O=C(O)[CH-]C1C=CC=CC=C1 | 1.989
O=C[C]1C=CC=CC=C1: O=C[C-]1C=CC=CC=C1 | 1.604